## Calculated enthalpies of homolysis (gas phase, 298.15 K, from a machine-learned potential, ±2 kJ/mol)

### NCC(N)C(=O)NCBr

bond: radicals formed; enthalpy of homolysis (kJ/mol)
- C-Br: [CH2]NC(=O)C(N)CN + [Br]; 265.0
- C-C: [CH2]N + N[CH]C(=O)NCBr; 303.5
- C-N: NC[CH]C(=O)NCBr + [NH2]; 349.9
- C-H: NC[C](N)C(=O)NCBr + [H]; 354.5
- C-C: N[CH]CN + O=[C]NCBr; 355.7
- C-N: [NH2] + [CH2]C(N)C(=O)NCBr; 370.4
- C-H: N[CH]C(N)C(=O)NCBr + [H]; 385.9
- C-H: NCC(N)C(=O)N[CH]Br + [H]; 408.0
- C-N: NCC(N)[C]=O + [NH]CBr; 414.4
- C-N: [NH]C(=O)C(N)CN + [CH2]Br; 415.9
- N-H: [NH]CC(N)C(=O)NCBr + [H]; 419.1
- N-H: [NH]C(CN)C(=O)NCBr + [H]; 424.2
- N-H: NCC(N)C(=O)[N]CBr + [H]; 474.7

### c1ccc2c(c1)CCCC(Oc1cocn1)O2

- C-O: [CH]1CCCc2ccccc2O1 + [O]c1cocn1; 288.2
- C-H: [CH]1CCC(Oc2cocn2)Oc2ccccc21 + [H]; 372.5
- C-H: c1ccc2c(c1)CCC[C](Oc1cocn1)O2 + [H]; 412.9
- C-H: [CH]1Cc2ccccc2OC(Oc2cocn2)C1 + [H]; 414.5
- C-H: [CH]1CCc2ccccc2OC1Oc1cocn1 + [H]; 423.1
- C-O: [O]C1CCCc2ccccc2O1 + [c]1cocn1; 447.8
- C-H: [c]1cccc2c1CCCC(Oc1cocn1)O2 + [H]; 470.5
- C-H: [c]1ccc2c(c1)OC(Oc1cocn1)CCC2 + [H]; 471.9
- C-H: [c]1ccc2c(c1)CCCC(Oc1cocn1)O2 + [H]; 473.1
- C-H: [c]1cccc2c1OC(Oc1cocn1)CCC2 + [H]; 480.1
- C-H: [c]1nc(OC2CCCc3ccccc3O2)co1 + [H]; 496.5
- C-H: [c]1ocnc1OC1CCCc2ccccc2O1 + [H]; 515.8

### CC(=O)Oc1cnccc1CN

- C-N: [CH2]c1ccncc1OC(C)=O + [NH2]; 316.1
- C-O: C[C]=O + NCc1ccncc1[O]; 317.5
- C-H: CC(=O)Oc1cnccc1[CH]N + [H]; 337.7
- C-C: [CH3] + NCc1ccncc1O[C]=O; 397.5
- C-C: CC(=O)Oc1[c]ccnc1 + [CH2]N; 408.5
- C-H: [CH2]C(=O)Oc1cnccc1CN + [H]; 412.5
- C-O: CC([O])=O + NCc1[c]cncc1; 421.9
- N-H: CC(=O)Oc1cnccc1C[NH] + [H]; 422.8
- C-H: CC(=O)Oc1[c]nccc1CN + [H]; 451.2
- C-H: CC(=O)Oc1cn[c]cc1CN + [H]; 452.7
- C-H: CC(=O)Oc1cnc[c]c1CN + [H]; 471.6

### COCC1=CC1C(F)F

- C-O: C[O] + [CH2]C1=CC1C(F)F; 289.7
- C-H: CO[CH]C1=CC1C(F)F + [H]; 328.3
- C-O: [CH3] + [O]CC1=CC1C(F)F; 353.0
- C-C: COCC1=C[CH]1 + F[CH]F; 402.8
- C-H: [CH2]OCC1=CC1C(F)F + [H]; 404.4
- C-C: [CH2]OC + FC(F)C1[C]=C1; 413.4
- C-H: COCC1=CC1[C](F)F + [H]; 417.9
- C-H: COCC1=C[C]1C(F)F + [H]; 420.0
- C-H: COCC1=[C]C1C(F)F + [H]; 464.4
- C-F: COCC1=CC1[CH]F + [F]; 497.5